# Geometry and vibrations (computed, isolated molecules, Å, at the energy minimum)

## C=CC/C=C\C(=O)Cc1ccc(Cl)cc1, C13H13ClO

28
C=CC/C=C\C(=O)Cc1ccc(Cl)cc1 C13H13ClO
Cl -1.090 3.895 -4.045
H -0.314 -0.488 5.522
H 0.048 -2.092 -1.826
C 0.614 2.365 -2.612
C 0.092 -1.509 2.996
H -1.941 -1.180 2.224
C 0.687 -1.123 -0.019
C -0.906 -1.248 1.906
H -2.278 1.320 -4.043
C 0.252 0.155 4.861
C -0.655 -1.065 0.601
C 1.019 1.166 -2.042
H -1.484 -0.890 -0.073
C 0.253 0.008 -2.182
C -1.358 1.269 -3.480
H -1.542 -0.813 -3.023
H -0.371 -2.132 3.762
O 1.722 -1.025 0.614
H 0.960 -2.027 2.592
H 1.102 0.444 2.963
H 1.207 3.260 -2.505
C 0.533 -0.211 3.612
C 0.707 -1.275 -1.531
H 0.587 1.103 5.257
H 1.942 1.128 -1.477
H 1.728 -1.518 -1.822
C -0.937 0.076 -2.903
C -0.576 2.405 -3.328

Frequencies (harmonic, cm-1): 16, 27, 33, 51, 69, 95, 131, 200, 204, 244, 289, 345, 361, 372, 409, 416, 446, 460, 512, 600, 641, 645, 688, 708, 747, 785, 821, 844, 855, 874, 914, 934, 950, 964, 969, 986, 1009, 1020, 1034, 1036, 1106, 1120, 1132, 1143, 1198, 1219, 1231, 1247, 1282, 1296, 1311, 1314, 1321, 1340, 1438, 1447, 1455, 1478, 1481, 1530, 1621, 1645, 1666, 1690, 1739, 3056, 3058, 3116, 3123, 3142, 3150, 3169, 3174, 3178, 3181, 3211, 3213, 3236
Zero-point energy: 140.3 kcal/mol
Entropy at 298.15 K (vibrations below 60 cm^-1 counted as 60): 516.5 J/(mol K)
Rotational constants (GHz): 1.034, 0.210, 0.195

## O=S(=O)(NC(F)F)c1nnsn1, C2H2F2N4O2S2

14
O=S(=O)(NC(F)F)c1nnsn1 C2H2F2N4O2S2
C -0.419 -0.282 -1.939
O 2.181 -0.999 0.695
N 0.319 1.469 1.263
S -1.401 1.147 2.921
O 0.033 -2.170 0.186
F -1.303 0.636 -1.466
N -0.952 -0.219 2.180
C -0.023 0.149 1.329
H -0.887 -1.261 -1.915
S 0.829 -1.002 0.275
H 1.338 0.568 -1.249
F -0.126 0.081 -3.197
N -0.378 2.161 2.105
N 0.789 -0.280 -1.188

Frequencies (harmonic, cm-1): 32, 41, 59, 140, 155, 173, 280, 329, 334, 377, 427, 534, 543, 561, 583, 599, 630, 674, 738, 807, 865, 942, 996, 1081, 1150, 1166, 1187, 1225, 1290, 1353, 1398, 1445, 1449, 1494, 3172, 3559
Zero-point energy: 45.4 kcal/mol
Entropy at 298.15 K (vibrations below 60 cm^-1 counted as 60): 439.5 J/(mol K)
Rotational constants (GHz): 1.196, 0.551, 0.453